Calculated heats of reaction (isolated molecules, 298.15 K, machine-learned potential, ±3 kJ/mol)

reaction: type; heat of reaction (kJ/mol); ΔG (kJ/mol)
COC(=O)c1nc(N(C)C)cs1 + ClCl = COC(=O)c1nc(N(C)CCl)cs1 + Cl: chlorination of a saturated carbon; -139; -135
COC(=O)c1nc(N(C)C)cs1 + C = COC=O + Cc1nc(N(C)C)cs1: exchange of groups with methane; 21; 10
COC(=O)c1nc(N(C)C)cs1 + O[N+](=O)[O-] = COC(=O)c1nc(N(C)C)c([N+](=O)[O-])s1 + O: nitration of the aromatic ring with nitric acid; -94; -88
COC(=O)c1nc(N(C)C)cs1 + ClCl = COC(=O)c1nc(N(C)C)c(Cl)s1 + Cl: chlorination of the aromatic ring; -92; -90
COC(=O)c1nc(OC(C)=O)cs1 + O = CC(=O)Oc1csc(C(=O)O)n1 + CO: hydrolysis of the C(=O)-O bond; 16; 12
COC(=O)c1nc(OC(C)=O)cs1 + O[N+](=O)[O-] = COC(=O)c1nc(OC(C)=O)c([N+](=O)[O-])s1 + O: nitration of the aromatic ring with nitric acid; -90; -83
COC(=O)c1nc(OC(C)=O)cs1 + O = CC(=O)O + COC(=O)c1nc(O)cs1: hydrolysis of the C(=O)-O bond; -17; -23
COC(=O)c1nc(OC(C)=O)cs1 + ClCl = CC(=O)Oc1csc(C(=O)OCCl)n1 + Cl: chlorination of a saturated carbon; -115; -111
COC(=O)c1nc(OC)cs1 + ClCl = COc1csc(C(=O)OCCl)n1 + Cl: chlorination of a saturated carbon; -116; -112
COC(=O)c1nc(OC)cs1 + O = CO + COc1csc(C(=O)O)n1: hydrolysis of the C(=O)-O bond; 17; 13
COC(=O)c1nc(OC)cs1 + ClCl = COC(=O)c1nc(OC)c(Cl)s1 + Cl: chlorination of the aromatic ring; -99; -98
COC(=O)c1nc(S(C)(=O)=O)cs1 + O = CO + CS(=O)(=O)c1csc(C(=O)O)n1: hydrolysis of the C(=O)-O bond; 20; 16
COC(=O)c1nc(S(C)(=O)=O)cs1 + ClCl = COC(=O)c1nc(S(=O)(=O)CCl)cs1 + Cl: chlorination of a saturated carbon; -96; -93
COC(=O)c1nc(S(C)(=O)=O)cs1 + O[N+](=O)[O-] = COC(=O)c1nc(S(C)(=O)=O)c([N+](=O)[O-])s1 + O: nitration of the aromatic ring with nitric acid; -63; -56
COC(=O)c1nc(S(C)(=O)=O)cs1 + C = COC=O + Cc1nc(S(C)(=O)=O)cs1: exchange of groups with methane; 15; 3
COC(=O)c1nccs1 + ClCl = COC(=O)c1ncc(Cl)s1 + Cl: chlorination of the aromatic ring; -101; -99
COC(=O)c1nccs1 + ClCl = COC(=O)c1nc(Cl)cs1 + Cl: chlorination of the aromatic ring; -114; -112
COC(=O)c1nccs1 + C = COC=O + Cc1nccs1: exchange of groups with methane; 19; 8
COC(=O)c1nccs1 + O[N+](=O)[O-] = COC(=O)c1nc([N+](=O)[O-])cs1 + O: nitration of the aromatic ring with nitric acid; -106; -101
COc1csc(C(C)(C)C)n1 + ClCl = CC(C)(C)c1nc(OCCl)cs1 + Cl: chlorination of a saturated carbon; -131; -127
COc1csc(C(C)(C)C)n1 + O[N+](=O)[O-] = COc1nc(C(C)(C)C)sc1[N+](=O)[O-] + O: nitration of the aromatic ring with nitric acid; -108; -101
COc1csc(C(C)(C)C)n1 + ClCl = COc1nc(C(C)(C)C)sc1Cl + Cl: chlorination of the aromatic ring; -103; -102
COc1csc(C(C)(C)C)n1 + ClCl = COc1csc(C(C)(C)CCl)n1 + Cl: chlorination of a saturated carbon; -123; -120
COc1csc(C(F)(F)F)n1 + ClCl = FC(F)(F)c1nc(OCCl)cs1 + Cl: chlorination of a saturated carbon; -127; -123
COc1csc(C(F)(F)F)n1 + ClCl = COc1nc(C(F)(F)F)sc1Cl + Cl: chlorination of the aromatic ring; -101; -99
COc1csc(C(F)(F)F)n1 + O[N+](=O)[O-] = COc1nc(C(F)(F)F)sc1[N+](=O)[O-] + O: nitration of the aromatic ring with nitric acid; -95; -89
COc1csc(CN)n1 + ClCl = COc1csc(C(N)Cl)n1 + Cl: chlorination of a saturated carbon; -140; -137
COc1csc(CN)n1 + O[N+](=O)[O-] = COc1nc(CN)sc1[N+](=O)[O-] + O: nitration of the aromatic ring with nitric acid; -104; -99
COc1csc(CN)n1 + ClCl = NCc1nc(OCCl)cs1 + Cl: chlorination of a saturated carbon; -130; -127
COc1csc(CO)n1 + ClCl = COc1csc(C(O)Cl)n1 + Cl: chlorination of a saturated carbon; -135; -132
COc1csc(CO)n1 + O[N+](=O)[O-] = COc1nc(CO)sc1[N+](=O)[O-] + O: nitration of the aromatic ring with nitric acid; -99; -95
COc1csc(CO)n1 + ClCl = OCc1nc(OCCl)cs1 + Cl: chlorination of a saturated carbon; -126; -124
COc1csc(CO)n1 + ClCl = COc1nc(CO)sc1Cl + Cl: chlorination of the aromatic ring; -98; -99
COc1csc(Cc2ccccc2)n1 + ClCl = COc1csc(C(Cl)c2ccccc2)n1 + Cl: chlorination of a saturated carbon; -113; -110
COc1csc(Cc2ccccc2)n1 + ClCl = COc1csc(Cc2cccc(Cl)c2)n1 + Cl: chlorination of the aromatic ring; -123; -120
COc1csc(Cc2ccccc2)n1 + ClCl = ClCOc1csc(Cc2ccccc2)n1 + Cl: chlorination of a saturated carbon; -129; -123
COc1csc(Cl)n1 + O[N+](=O)[O-] = COc1nc(Cl)sc1[N+](=O)[O-] + O: nitration of the aromatic ring with nitric acid; -98; -92
COc1csc(Cl)n1 + ClCl = COc1nc(Cl)sc1Cl + Cl: chlorination of the aromatic ring; -98; -96
COc1csc(Cl)n1 + ClCl = ClCOc1csc(Cl)n1 + Cl: chlorination of a saturated carbon; -125; -121